**Heats of reaction (computed, gas phase, 298.15 K, machine-learned potential, ±1.2 kcal/mol)**

{"reaction": "Cc1ccc2noc(C(C)C3CCC(O)(OC(F)(F)F)N3)c2n1 + ClCl -> Cc1nc2c(C(C)C3CCC(O)(OC(F)(F)F)N3)onc2cc1Cl + Cl", "type": "chlorination of the aromatic ring", "reaction_enthalpy_kcal_per_mol": -25.7}
{"reaction": "Cc1ccc2noc(C(C)C3CCC(O)(OC(F)(F)F)N3)c2n1 + C -> CC1CCC(O)(OC(F)(F)F)N1 + CCc1onc2ccc(C)nc12", "type": "exchange of groups with methane", "reaction_enthalpy_kcal_per_mol": 6.8}
{"reaction": "Cc1ccc2noc(C(C)C3CCC(O)(OC(F)(F)F)N3)c2n1 + O[N+](=O)[O-] -> Cc1cc([N+](=O)[O-])c2noc(C(C)C3CCC(O)(OC(F)(F)F)N3)c2n1 + O", "type": "nitration of the aromatic ring with nitric acid", "reaction_enthalpy_kcal_per_mol": -22.6}
{"reaction": "Cc1ccc2noc(C(C)C3CCC(O)(OC(F)(F)F)N3)c2n1 + O[N+](=O)[O-] -> Cc1nc2c(C(C)C3CCC(O)(OC(F)(F)F)N3)onc2cc1[N+](=O)[O-] + O", "type": "nitration of the aromatic ring with nitric acid", "reaction_enthalpy_kcal_per_mol": -20.8}
{"reaction": "Cc1ccc2noc(C(C)C3CCC(O)(OC(F)(F)F)N3)c2n1 + ClCl -> Cc1ccc2noc(C(C)C3NC(O)(OC(F)(F)F)CC3Cl)c2n1 + Cl", "type": "chlorination of a saturated carbon", "reaction_enthalpy_kcal_per_mol": -28.9}
{"reaction": "Cc1ccc2noc(C(C)C3CCC(O)(OC(F)(F)F)N3)c2n1 + ClCl -> Cc1ccc2noc(C(C)C3CC(Cl)C(O)(OC(F)(F)F)N3)c2n1 + Cl", "type": "chlorination of a saturated carbon", "reaction_enthalpy_kcal_per_mol": -26.2}
{"reaction": "Cc1ccc2noc(C(C)C3CCC(O)(OC(F)(F)F)N3)c2n1 + C -> CCC1CCC(O)(OC(F)(F)F)N1 + Cc1ccc2noc(C)c2n1", "type": "exchange of groups with methane", "reaction_enthalpy_kcal_per_mol": 6.2}
{"reaction": "Cc1ccc2noc(C(C)C3CCC(O)(OC(F)(F)F)N3)c2n1 + ClCl -> Cc1cc(Cl)c2noc(C(C)C3CCC(O)(OC(F)(F)F)N3)c2n1 + Cl", "type": "chlorination of the aromatic ring", "reaction_enthalpy_kcal_per_mol": -26.7}
{"reaction": "Cc1cccc(C(=O)NC2CCNCC(C(C)(C)C)C2)c1 + ClCl -> CC(C)(C)C1CNCCC(NC(=O)c2cccc(CCl)c2)C1 + Cl", "type": "chlorination of a saturated carbon", "reaction_enthalpy_kcal_per_mol": -26.2}
{"reaction": "Cc1cccc(C(=O)NC2CCNCC(C(C)(C)C)C2)c1 + ClCl -> Cc1cc(Cl)cc(C(=O)NC2CCNCC(C(C)(C)C)C2)c1 + Cl", "type": "chlorination of the aromatic ring", "reaction_enthalpy_kcal_per_mol": -27.3}
{"reaction": "Cc1cccc(C(=O)NC2CCNCC(C(C)(C)C)C2)c1 + ClCl -> Cc1cccc(C(=O)NC2CCNCC(Cl)(C(C)(C)C)C2)c1 + Cl", "type": "chlorination of a saturated carbon", "reaction_enthalpy_kcal_per_mol": -30.4}
{"reaction": "Cc1cccc(C(=O)NC2CCNCC(C(C)(C)C)C2)c1 + ClCl -> Cc1cc(C(=O)NC2CCNCC(C(C)(C)C)C2)ccc1Cl + Cl", "type": "chlorination of the aromatic ring", "reaction_enthalpy_kcal_per_mol": -28.7}
{"reaction": "Cc1cccc(C(=O)NC2CCNCC(C(C)(C)C)C2)c1 + O[N+](=O)[O-] -> Cc1cccc(C(=O)NC2CCNCC(C(C)(C)C)C2)c1[N+](=O)[O-] + O", "type": "nitration of the aromatic ring with nitric acid", "reaction_enthalpy_kcal_per_mol": -24.4}
{"reaction": "Cc1cccc(C(=O)NC2CCNCC(C(C)(C)C)C2)c1 + O -> CC(C)(C)C1CNCCC(N)C1 + Cc1cccc(C(=O)O)c1", "type": "hydrolysis of the C(=O)-N bond", "reaction_enthalpy_kcal_per_mol": 7.4}
{"reaction": "Cc1cccc(C(=O)NC2CCNCC(C(C)(C)C)C2)c1 + O[N+](=O)[O-] -> Cc1ccc([N+](=O)[O-])c(C(=O)NC2CCNCC(C(C)(C)C)C2)c1 + O", "type": "nitration of the aromatic ring with nitric acid", "reaction_enthalpy_kcal_per_mol": -25.1}
{"reaction": "Cc1cccc(C(=O)NC2CCNCC(C(C)(C)C)C2)c1 + C -> CC(C)C + Cc1cccc(C(=O)NC2CCNCC(C)C2)c1", "type": "exchange of groups with methane", "reaction_enthalpy_kcal_per_mol": 3.5}